**Calculated conformers (gas phase, atoms numbered as in the SMILES, hydrogens last, ±0.1 kcal/mol)**

O=[N+]([O-])CC=C=CCF

conformer,shape,energy above the lowest (kcal/mol)
1,O1-N2-C4-C5 -59°; N2-C4-C5-C6 -117°; C6-C7-C8-F9 -120°,0.00
2,O1-N2-C4-C5 -109°; N2-C4-C5-C6 114°; C6-C7-C8-F9 -122°,0.02
3,O1-N2-C4-C5 -102°; N2-C4-C5-C6 110°; C6-C7-C8-F9 -121°,0.04
4,O1-N2-C4-C5 -56°; N2-C4-C5-C6 -118°; C6-C7-C8-F9 -121°,0.18
5,O1-N2-C4-C5 -113°; N2-C4-C5-C6 118°; C6-C7-C8-F9 -3°,0.61

15
O=[N+]([O-])CC=C=CCF conformer 1, 0.00 kcal/mol
O 2.8506 0.9383 1.5598
N 2.6002 0.5208 0.4402
O 3.1840 -0.3846 -0.1295
C 1.4690 1.1899 -0.2876
C 0.2096 1.0567 0.5100
C -0.8252 0.3990 0.0553
C -1.8577 -0.2641 -0.3940
C -2.0490 -1.7236 -0.1285
F -2.1049 -2.4085 -1.3341
H 1.3982 0.7122 -1.2571
H 1.7727 2.2300 -0.3835
H 0.1837 1.5227 1.4862
H -2.6154 0.2423 -0.9795
H -2.9912 -1.9050 0.3872
H -1.2245 -2.1261 0.4553

15
O=[N+]([O-])CC=C=CCF conformer 2, 0.02 kcal/mol
O 1.2625 -2.6154 -0.9085
N 0.3558 -2.1248 -1.5595
O -0.5921 -2.7307 -2.0331
C 0.3792 -0.6399 -1.7814
C -0.7109 -0.0115 -0.9691
C -0.4521 0.7982 0.0244
C -0.1674 1.5945 1.0207
C 0.0535 1.0870 2.4104
F -0.8475 1.6950 3.2726
H 0.2135 -0.5058 -2.8471
H 1.3625 -0.2964 -1.4838
H -1.7321 -0.2618 -1.2263
H -0.0827 2.6619 0.8569
H -0.0957 0.0111 2.4616
H 1.0534 1.3385 2.7621

15
O=[N+]([O-])CC=C=CCF conformer 3, 0.04 kcal/mol
O 0.8029 0.9708 2.6292
N -0.0290 0.0795 2.6166
O -1.0319 0.0290 3.3104
C 0.1673 -1.0400 1.6352
C -0.7605 -0.8343 0.4772
C -0.3193 -0.5009 -0.7078
C 0.1422 -0.1518 -1.8791
C 0.3354 1.2806 -2.2641
F -0.4238 1.5615 -3.3906
H -0.0658 -1.9495 2.1812
H 1.2068 -1.0073 1.3322
H -1.8213 -0.9548 0.6549
H 0.4004 -0.9075 -2.6107
H 1.3756 1.4776 -2.5205
H 0.0210 1.9469 -1.4640

15
O=[N+]([O-])CC=C=CCF conformer 4, 0.18 kcal/mol
O 0.0588 3.0614 1.9024
N -0.7313 2.6540 1.0666
O -1.3561 3.3444 0.2802
C -0.9527 1.1687 1.0181
C 0.3523 0.4626 0.8276
C 0.5907 -0.2782 -0.2233
C 0.8101 -1.0375 -1.2640
C 0.4696 -2.4934 -1.2851
F 1.6191 -3.2330 -1.5235
H -1.6464 0.9862 0.2066
H -1.4034 0.9237 1.9778
H 1.1066 0.5881 1.5932
H 1.2598 -0.6158 -2.1546
H -0.2291 -2.7203 -2.0897
H 0.0520 -2.8110 -0.3323

O=[N+]([O-])CC=C=CF

conformer,shape,energy above the lowest (kcal/mol)
1,O1-N2-C4-C5 -129°; N2-C4-C5-C6 124°,0.00
2,O1-N2-C4-C5 135°; N2-C4-C5-C6 -125°,0.25

12
O=[N+]([O-])CC=C=CF conformer 1, 0.00 kcal/mol
O 0.7599 -0.4512 2.8080
N 1.2831 -0.3104 1.7165
O 2.3124 -0.8495 1.3433
C 0.6183 0.6217 0.7454
C 0.4292 -0.0570 -0.5754
C -0.7466 -0.1553 -1.1386
C -1.9282 -0.2790 -1.6768
F -2.4346 0.6565 -2.4983
H -0.3177 0.9269 1.1959
H 1.2992 1.4668 0.6592
H 1.3146 -0.4527 -1.0571
H -2.5895 -1.1168 -1.5222

12
O=[N+]([O-])CC=C=CF conformer 2, 0.25 kcal/mol
O 0.8050 2.1964 1.8508
N -0.1744 1.5724 1.4823
O -1.1454 1.2970 2.1680
C -0.2074 1.1283 0.0480
C -0.6577 -0.2952 -0.0533
C 0.0566 -1.2033 -0.6660
C 0.7467 -2.0892 -1.3297
F 1.6713 -2.8598 -0.7333
H 0.7887 1.2822 -0.3479
H -0.9171 1.8008 -0.4317
H -1.6096 -0.5443 0.3981
H 0.6432 -2.2852 -2.3853

O=[N+]([O-])c1ccc(C=C=CCC2CCC2)cc1

conformer,shape,energy above the lowest (kcal/mol)
1,O1-N2-C4-C5 -1°; C6-C7-C8-C9 178°; C9-C10-C11-C12 -113°; C10-C11-C12-C13 172°,0.00
2,O1-N2-C4-C5 1°; C6-C7-C8-C9 0°; C9-C10-C11-C12 -110°; C10-C11-C12-C13 68°,0.02
3,O1-N2-C4-C5 0°; C6-C7-C8-C9 -1°; C9-C10-C11-C12 -113°; C10-C11-C12-C13 173°,0.57
4,O1-N2-C4-C5 0°; C6-C7-C8-C9 -178°; C9-C10-C11-C12 -109°; C10-C11-C12-C13 172°,0.58
5,O1-N2-C4-C5 0°; C6-C7-C8-C9 -174°; C9-C10-C11-C12 -113°; C10-C11-C12-C13 173°,0.77

O=[N+]([O-])c1ccc(CC=C=CB(O)O)cc1

conformer,shape,energy above the lowest (kcal/mol)
1,O1-N2-C4-C5 180°; C6-C7-C8-C9 -87°; C7-C8-C9-C10 -6°; C10-C11-B12-O13 3°; C11-B12-O13-H23 1°,0.00
2,O1-N2-C4-C5 -179°; C6-C7-C8-C9 -88°; C7-C8-C9-C10 4°; C10-C11-B12-O13 177°; C11-B12-O13-H23 -180°,0.01
3,O1-N2-C4-C5 0°; C6-C7-C8-C9 -133°; C7-C8-C9-C10 -110°; C10-C11-B12-O13 -4°; C11-B12-O13-H23 179°,3.13
4,O1-N2-C4-C5 -179°; C6-C7-C8-C9 -100°; C7-C8-C9-C10 -116°; C10-C11-B12-O13 3°; C11-B12-O13-H23 -180°,4.55

OB(O)C=C=CC[C@H]1CO1

conformer,shape,energy above the lowest (kcal/mol)
1,H11-O1-B2-O3 0°; O1-B2-O3-H12 -174°; O1-B2-C4-C5 -163°; C5-C6-C7-C8 99°; C6-C7-C8-C9 -131°; hydrogen bond O3-H···O10 1.98 Å,0.00
2,H11-O1-B2-O3 170°; O1-B2-O3-H12 -1°; O1-B2-C4-C5 -28°; C5-C6-C7-C8 -10°; C6-C7-C8-C9 -136°; hydrogen bond O1-H···O10 2.00 Å,0.70
3,H11-O1-B2-O3 0°; O1-B2-O3-H12 180°; O1-B2-C4-C5 1°; C5-C6-C7-C8 -120°; C6-C7-C8-C9 -142°,4.56
4,H11-O1-B2-O3 -180°; O1-B2-O3-H12 -179°; O1-B2-C4-C5 -179°; C5-C6-C7-C8 112°; C6-C7-C8-C9 -146°,5.39
5,H11-O1-B2-O3 0°; O1-B2-O3-H12 -2°; O1-B2-C4-C5 176°; C5-C6-C7-C8 -8°; C6-C7-C8-C9 94°,6.93

19
OB(O)C=C=CC[C@H]1CO1 conformer 1, 0.00 kcal/mol
O -3.4881 -1.8360 0.7314
B -2.3365 -1.1365 0.5229
O -2.3143 -0.1797 -0.4388
C -1.0964 -1.5035 1.4064
C -0.0882 -0.6710 1.4931
C 0.8749 0.2138 1.4581
C 1.8562 0.2551 0.3148
C 1.4442 1.3296 -0.6579
C 1.3621 1.0801 -2.0961
O 0.1776 1.1155 -1.2896
H -4.1776 -1.5493 0.1288
H -1.4516 0.2214 -0.6022
H -1.0611 -2.4426 1.9474
H 0.9095 1.0005 2.2026
H 2.8686 0.4585 0.6677
H 1.8602 -0.7072 -0.1960
H 1.5818 2.3534 -0.3271
H 1.4539 1.8994 -2.7963
H 1.6245 0.0985 -2.4692

19
OB(O)C=C=CC[C@H]1CO1 conformer 2, 0.70 kcal/mol
O -1.5573 1.5877 -1.0866
B -2.2535 1.3041 0.0437
O -3.4017 1.9906 0.3034
C -1.7905 0.2306 1.0866
C -1.0707 -0.7992 0.7131
C -0.3288 -1.7696 0.2436
C 1.1650 -1.6496 0.0596
C 1.6386 -0.2403 0.2459
C 2.6132 0.3699 -0.6563
O 1.2196 0.6788 -0.7720
H -0.6897 1.1692 -1.1268
H -3.5758 2.6416 -0.3800
H -2.0697 0.3225 2.1312
H -0.8023 -2.6915 -0.0717
H 1.6959 -2.3071 0.7527
H 1.4179 -1.9759 -0.9510
H 1.5479 0.1682 1.2461
H 3.2288 1.1888 -0.3094
H 3.0131 -0.2187 -1.4721

19
OB(O)C=C=CC[C@H]1CO1 conformer 3, 4.56 kcal/mol
O 3.1472 -0.6461 1.3155
B 2.2488 -1.2244 2.1546
O 2.6957 -1.6667 3.3708
C 0.7606 -1.3618 1.7163
C 0.3363 -0.9493 0.5435
C -0.0460 -0.5093 -0.6248
C -0.5434 0.8915 -0.8645
C -1.9486 0.8829 -1.3959
C -2.3872 1.8296 -2.4174
O -2.0867 0.4724 -2.7588
H 4.0249 -0.6245 1.7017
H 2.0102 -2.0615 3.9080
H 0.0283 -1.8135 2.3807
H -0.0214 -1.1806 -1.4755
H -0.5046 1.4620 0.0639
H 0.0987 1.3875 -1.5950
H -2.6990 0.4566 -0.7382
H -1.6806 2.5590 -2.7934
H -3.4332 2.0962 -2.4915

19
OB(O)C=C=CC[C@H]1CO1 conformer 4, 5.39 kcal/mol
O 1.0790 -0.5603 -4.3681
B 0.9840 -0.8292 -3.0372
O 2.0347 -1.4937 -2.4895
C -0.2588 -0.4001 -2.1821
C -0.3060 -0.6630 -0.8978
C -0.2586 -0.9510 0.3777
C 0.2797 -0.0089 1.4228
C -0.8087 0.4896 2.3326
C -0.7689 1.8367 2.8951
O -1.6378 1.5209 1.8021
H 0.3200 -0.0910 -4.7105
H 1.9013 -1.6583 -1.5543
H -1.1044 0.1220 -2.6210
H -0.6758 -1.8956 0.7109
H 0.7557 0.8448 0.9420
H 1.0318 -0.5226 2.0270
H -1.3581 -0.2718 2.8777
H -1.2701 2.0463 3.8307
H 0.0609 2.4851 2.6420

OB(O)C=C=CCCc1ccccc1

conformer,shape,energy above the lowest (kcal/mol)
1,H15-O1-B2-O3 178°; O1-B2-O3-H16 0°; O1-B2-C4-C5 -4°; C5-C6-C7-C8 -118°; C6-C7-C8-C9 63°,0.00
2,H15-O1-B2-O3 -179°; O1-B2-O3-H16 0°; O1-B2-C4-C5 3°; C5-C6-C7-C8 -116°; C6-C7-C8-C9 -60°,2.33
3,H15-O1-B2-O3 178°; O1-B2-O3-H16 179°; O1-B2-C4-C5 -4°; C5-C6-C7-C8 -119°; C6-C7-C8-C9 62°,2.34